Calculated effects of one substituent (gas phase, 298.15 K, ±0.5 kcal/mol)

**Deprotonation enthalpy**

substituent	molecule	product	deprotonation enthalpy (kcal/mol)
acetamido	COCC(=O)N(C)CNC(C)=O	CO[CH-]C(=O)N(C)CNC(C)=O	363.4
cyano	COCC(=O)N(C)CC#N	CO[CH-]C(=O)N(C)CC#N	363.6
mercapto	COCC(=O)N(C)CS	CO[CH-]C(=O)N(C)CS	367.1
acetoxy	COCC(=O)N(C)COC(C)=O	CO[CH-]C(=O)N(C)COC(C)=O	367.2
fluoro	COCC(=O)N(C)CF	CO[CH-]C(=O)N(C)CF	368.6
phenyl	COCC(=O)N(C)Cc1ccccc1	CO[CH-]C(=O)N(C)Cc1ccccc1	370.4
amino	COCC(=O)N(C)CN	CO[CH-]C(=O)N(C)CN	371.1
benzyl	COCC(=O)N(C)CCc1ccccc1	CO[CH-]C(=O)N(C)CCc1ccccc1	371.7
tert-butyl	COCC(=O)N(C)CC(C)(C)C	CO[CH-]C(=O)N(C)CC(C)(C)C	373.1
vinyl	C=CCN(C)C(=O)COC	C=CCN(C)C(=O)[CH-]OC	373.2
isopropyl	COCC(=O)N(C)CC(C)C	CO[CH-]C(=O)N(C)CC(C)C	374.1
H	COCC(=O)N(C)C	CO[CH-]C(=O)N(C)C	374.9

**Hydrolysis of the C(=O)-N bond with O**

substituent	molecule	product	reaction enthalpy (kcal/mol)
cyano	CP(C)CN(C=O)CC#N	CP(C)CNCC#N + O=CO	6.2
formyl	CP(C)CN(C=O)CC=O	CP(C)CNCC=O + O=CO	8.3
carboxymethyl	CP(C)CN(C=O)CCC(=O)O	CP(C)CNCCC(=O)O + O=CO	8.7
H	CN(C=O)CP(C)C	CNCP(C)C + O=CO	9.7
4-methylphenyl	Cc1ccc(CN(C=O)CP(C)C)cc1	Cc1ccc(CNCP(C)C)cc1 + O=CO	9.7
dimethylamino	CN(C)CN(C=O)CP(C)C	CN(C)CNCP(C)C + O=CO	10.0

**Oxidation of the sulfur atom with hydrogen peroxide with OO**

substituent	molecule	product	reaction enthalpy (kcal/mol)
carboxy	CCCSC(=O)CC(=O)O	CCCS(=O)C(=O)CC(=O)O + O	-43.1
phenyl	CCCSC(=O)Cc1ccccc1	CCCS(=O)C(=O)Cc1ccccc1 + O	-42.4
mercapto	CCCSC(=O)CS	CCCS(=O)C(=O)CS + O	-42.3
ethynyl	C#CCC(=O)SCCC	C#CCC(=O)S(=O)CCC + O	-41.9
H	CCCSC(C)=O	CCCS(=O)C(C)=O + O	-41.4
fluoro	CCCSC(=O)CF	CCCS(=O)C(=O)CF + O	-38.7